# Conformers, computed (isolated molecules, atoms numbered as in the SMILES, hydrogens last, machine-learned potential, ±0.1 kcal/mol)

## CC(C)N[C@H](C(=O)O)[S@](C)=O

conformer	shape	ΔE (kcal/mol)
1	C1-C2-N4-C5 69°; C2-N4-C5-C6 -108°; N4-C5-C6-O7 174°; C5-C6-O8-H21 3°; N4-C5-S9-C10 79°; hydrogen bond N4-H···O11 2.03 Å; hydrogen bond O8-H···N4 1.91 Å	0.00
2	C1-C2-N4-C5 -77°; C2-N4-C5-C6 -90°; N4-C5-C6-O7 10°; C5-C6-O8-H21 14°; N4-C5-S9-C10 -69°; hydrogen bond O8-H···O11 1.75 Å	0.24
3	C1-C2-N4-C5 167°; C2-N4-C5-C6 -106°; N4-C5-C6-O7 175°; C5-C6-O8-H21 2°; N4-C5-S9-C10 78°; hydrogen bond N4-H···O11 2.06 Å; hydrogen bond O8-H···N4 1.88 Å	0.85
4	C1-C2-N4-C5 68°; C2-N4-C5-C6 -174°; N4-C5-C6-O7 145°; C5-C6-O8-H21 -179°; N4-C5-S9-C10 156°	3.80

## CC(C)N[C@H](C(=O)O)[N+](=O)[O-]

conformer	shape	ΔE (kcal/mol)
1	C1-C2-N4-C5 62°; C2-N4-C5-C6 171°; N4-C5-C6-O7 -13°; C5-C6-O8-H21 177°; N4-C5-N9-O10 -129°	0.00
2	C1-C2-N4-C5 72°; C2-N4-C5-C6 -178°; N4-C5-C6-O7 -47°; C5-C6-O8-H21 179°; N4-C5-N9-O10 19°	0.37
3	C1-C2-N4-C5 73°; C2-N4-C5-C6 -173°; N4-C5-C6-O7 -59°; C5-C6-O8-H21 -178°; N4-C5-N9-O10 11°	0.39
4	C1-C2-N4-C5 74°; C2-N4-C5-C6 -169°; N4-C5-C6-O7 -152°; C5-C6-O8-H21 -7°; N4-C5-N9-O10 -142°; hydrogen bond O8-H···N4 2.03 Å	1.20
5	C1-C2-N4-C5 178°; C2-N4-C5-C6 -161°; N4-C5-C6-O7 -68°; C5-C6-O8-H21 -177°; N4-C5-N9-O10 -162°	1.90

## CC(C)N[C@H](C(=O)O)c1ccc(C#N)cc1

conformer	shape	ΔE (kcal/mol)
1	C1-C2-N4-C5 -173°; C2-N4-C5-C6 168°; N4-C5-C6-O7 -32°; C5-C6-O8-H26 176°; N4-C5-C9-C10 -123°	0.00
2	C1-C2-N4-C5 -168°; C2-N4-C5-C6 -158°; N4-C5-C6-O7 9°; C5-C6-O8-H26 -178°; N4-C5-C9-C10 -144°	0.36
3	C1-C2-N4-C5 -73°; C2-N4-C5-C6 -62°; N4-C5-C6-O7 -31°; C5-C6-O8-H26 177°; N4-C5-C9-C10 -104°	0.42
4	C1-C2-N4-C5 -71°; C2-N4-C5-C6 -87°; N4-C5-C6-O7 162°; C5-C6-O8-H26 5°; N4-C5-C9-C10 65°; hydrogen bond O8-H···N4 1.89 Å	0.66
5	C1-C2-N4-C5 -64°; C2-N4-C5-C6 -69°; N4-C5-C6-O7 -22°; C5-C6-O8-H26 176°; N4-C5-C9-C10 -132°	1.90

## CC(C)N[C@H](CCO)C(=O)O

conformer	shape	ΔE (kcal/mol)
1	C1-C2-N4-C5 -57°; C2-N4-C5-C6 -152°; N4-C5-C6-C7 60°; C5-C6-C7-O8 -71°; C6-C7-O8-H25 43°; hydrogen bond O8-H···N4 1.96 Å	0.00
2	C1-C2-N4-C5 -69°; C2-N4-C5-C6 -107°; N4-C5-C6-C7 -64°; C5-C6-C7-O8 68°; C6-C7-O8-H25 -175°; hydrogen bond N4-H···O8 2.06 Å; hydrogen bond O11-H···N4 1.83 Å	1.50
3	C1-C2-N4-C5 -161°; C2-N4-C5-C6 -172°; N4-C5-C6-C7 -175°; C5-C6-C7-O8 -56°; C6-C7-O8-H25 80°	2.05
4	C1-C2-N4-C5 64°; C2-N4-C5-C6 39°; N4-C5-C6-C7 77°; C5-C6-C7-O8 -59°; C6-C7-O8-H25 -176°; hydrogen bond O11-H···N4 1.91 Å	2.62

## CC(C)N[C@H](CN)C(=O)O

conformer	shape	ΔE (kcal/mol)
1	C1-C2-N4-C5 -66°; C2-N4-C5-C6 -144°; N4-C5-C6-N7 58°; C5-C6-N7-H22 -167°; N4-C5-C8-O9 -164°; hydrogen bond N4-H···N7 2.29 Å; hydrogen bond O10-H···N4 1.92 Å	0.00
2	C1-C2-N4-C5 78°; C2-N4-C5-C6 -164°; N4-C5-C6-N7 64°; C5-C6-N7-H22 -57°; N4-C5-C8-O9 20°	1.78
3	C1-C2-N4-C5 65°; C2-N4-C5-C6 -111°; N4-C5-C6-N7 172°; C5-C6-N7-H22 -77°; N4-C5-C8-O9 -14°; hydrogen bond N4-H···O9 2.12 Å; hydrogen bond O10-H···N7 1.77 Å	2.09
4	C1-C2-N4-C5 169°; C2-N4-C5-C6 -132°; N4-C5-C6-N7 168°; C5-C6-N7-H22 173°; N4-C5-C8-O9 -172°; hydrogen bond N7-H···O9 2.21 Å; hydrogen bond O10-H···N4 1.87 Å	2.50
5	C1-C2-N4-C5 135°; C2-N4-C5-C6 65°; N4-C5-C6-N7 169°; C5-C6-N7-H22 -75°; N4-C5-C8-O9 -17°; hydrogen bond O10-H···N7 1.77 Å	2.87